Calculated positions (Å) and forces (eV/Å, ±0.009), a distorted molecule. Atoms in the order of the SMILES, hydrogens last

## NCCC(=O)Oc1ccccc1

Energy above the relaxed shape: 4.717 eV

Positions:
N1 1.999 -3.143 0.758
C2 0.670 -3.262 0.277
C3 -0.261 -2.412 0.678
C4 -0.158 -1.080 0.041
O5 0.746 -0.744 -0.856
O6 -0.914 -0.119 0.477
C7 -0.694 1.221 0.157
C8 -1.476 1.662 -1.030
C9 -1.567 2.913 -1.441
C10 -0.547 3.771 -0.877
C11 0.250 3.323 0.181
C12 0.150 2.117 0.655
H13 2.317 -2.396 -0.078
H14 2.693 -3.766 0.557
H15 0.491 -3.475 -0.899
H16 0.350 -4.308 0.676
H17 -0.225 -2.163 1.827
H18 -1.487 -2.672 0.545
H19 -2.343 0.864 -1.257
H20 -2.135 3.242 -2.251
H21 -0.533 4.804 -1.199
H22 1.020 4.126 0.548
H23 0.904 1.719 1.490

Forces:
N1 0.349 7.319 -2.939
C2 2.365 -11.351 -4.182
C3 -8.505 6.484 4.663
C4 5.814 2.837 -4.836
O5 -3.453 -2.369 3.529
O6 -1.470 1.018 2.319
C7 -2.976 -0.351 -5.245
C8 -2.827 -5.927 3.160
C9 3.456 2.573 0.828
C10 -1.399 -0.255 0.008
C11 1.340 7.284 -2.345
C12 3.676 -5.476 5.608
H13 -0.297 -1.382 3.253
H14 1.103 -3.190 -0.592
H15 0.926 0.697 2.158
H16 0.136 1.350 -0.543
H17 0.050 -0.534 -1.906
H18 3.417 0.055 0.129
H19 2.213 1.760 -0.094
H20 -1.046 0.367 -0.929
H21 0.334 -0.028 0.032
H22 -1.480 -1.968 -0.391
H23 -1.725 1.087 -1.682

Bond to hydrogen, length, relaxed length, force on H away from its neighbour:
N1–H13 1.165 1.012 -3.301
N1–H14 0.954 1.010 3.010
C2–H15 1.208 1.093 -2.360
C2–H16 1.164 1.089 -1.436
C3–H17 1.176 1.090 -1.973
C3–H18 1.260 1.092 -3.349
C8–H19 1.200 1.080 -2.751
C9–H20 1.043 1.081 1.407
C10–H21 1.082 1.080 -0.032
C11–H22 1.171 1.080 -2.444
C12–H23 1.193 1.080 -2.629